# Electron affinities of radicals, computed (gas phase, 298.15 K, from a machine-learned potential, ±2 kJ/mol)

| radical | anion | electron affinity (kJ/mol) |
| --- | --- | --- |
| CSC[N]C(=O)c1cccc(N)c1 | CSC[N-]C(=O)c1cccc(N)c1 | 298.5 |
| CSCNC(=O)c1cccc([NH])c1 | CSCNC(=O)c1cccc([NH-])c1 | 195.6 |